Calculated conformers (gas phase, atoms numbered as in the SMILES, hydrogens last, from a machine-learned potential, ±0.004 eV)

**NCOCOCCc1ccccc1**

conformer  shape                                                                                       ΔE (eV)
1          H14-N1-C2-O3 59°; N1-C2-O3-C4 88°; C2-O3-C4-O5 -71°; O3-C4-O5-C6 -69°; C4-O5-C6-C7 176°     0.000
2          H14-N1-C2-O3 -67°; N1-C2-O3-C4 -180°; C2-O3-C4-O5 -70°; O3-C4-O5-C6 -69°; C4-O5-C6-C7 151°  0.030
3          H14-N1-C2-O3 -61°; N1-C2-O3-C4 -75°; C2-O3-C4-O5 80°; O3-C4-O5-C6 87°; C4-O5-C6-C7 -66°     0.098
4          H14-N1-C2-O3 56°; N1-C2-O3-C4 -174°; C2-O3-C4-O5 -67°; O3-C4-O5-C6 -70°; C4-O5-C6-C7 -106°  0.117
5          H14-N1-C2-O3 -63°; N1-C2-O3-C4 -172°; C2-O3-C4-O5 -66°; O3-C4-O5-C6 -65°; C4-O5-C6-C7 -81°  0.134

**NCOCOCc1cccs1**

conformer  shape                                                                                     ΔE (eV)
1          H12-N1-C2-O3 62°; N1-C2-O3-C4 172°; C2-O3-C4-O5 67°; O3-C4-O5-C6 65°; C4-O5-C6-C7 174°    0.000
2          H12-N1-C2-O3 -57°; N1-C2-O3-C4 171°; C2-O3-C4-O5 70°; O3-C4-O5-C6 -176°; C4-O5-C6-C7 69°  0.069
3          H12-N1-C2-O3 -63°; N1-C2-O3-C4 -91°; C2-O3-C4-O5 67°; O3-C4-O5-C6 -169°; C4-O5-C6-C7 73°  0.071
4          H12-N1-C2-O3 57°; N1-C2-O3-C4 -91°; C2-O3-C4-O5 65°; O3-C4-O5-C6 -172°; C4-O5-C6-C7 -67°  0.078
5          H12-N1-C2-O3 61°; N1-C2-O3-C4 89°; C2-O3-C4-O5 -66°; O3-C4-O5-C6 180°; C4-O5-C6-C7 69°    0.082

**NCOCOCc1ccncc1**

conformer  shape                                                                                       ΔE (eV)
1          H13-N1-C2-O3 63°; N1-C2-O3-C4 -166°; C2-O3-C4-O5 73°; O3-C4-O5-C6 63°; C4-O5-C6-C7 -85°     0.000
2          H13-N1-C2-O3 61°; N1-C2-O3-C4 -86°; C2-O3-C4-O5 70°; O3-C4-O5-C6 67°; C4-O5-C6-C7 176°      0.006
3          H13-N1-C2-O3 60°; N1-C2-O3-C4 -83°; C2-O3-C4-O5 72°; O3-C4-O5-C6 67°; C4-O5-C6-C7 71°       0.014
4          H13-N1-C2-O3 -63°; N1-C2-O3-C4 -176°; C2-O3-C4-O5 -68°; O3-C4-O5-C6 -65°; C4-O5-C6-C7 -70°  0.025
5          H13-N1-C2-O3 -61°; N1-C2-O3-C4 -82°; C2-O3-C4-O5 78°; O3-C4-O5-C6 69°; C4-O5-C6-C7 -95°     0.043

**Nc1ccc(COCOCC(F)(F)F)cc1**

conformer  shape                                                                                        ΔE (eV)
1          H17-N1-C2-C3 27°; C4-C5-C6-O7 -104°; C5-C6-O7-C8 92°; C6-O7-C8-O9 -66°; O7-C8-O9-C10 -61°    0.000
2          H17-N1-C2-C3 27°; C4-C5-C6-O7 114°; C5-C6-O7-C8 -60°; C6-O7-C8-O9 -64°; O7-C8-O9-C10 -64°    0.001
3          H17-N1-C2-C3 26°; C4-C5-C6-O7 71°; C5-C6-O7-C8 93°; C6-O7-C8-O9 -65°; O7-C8-O9-C10 -62°      0.009
4          H17-N1-C2-C3 -156°; C4-C5-C6-O7 -101°; C5-C6-O7-C8 94°; C6-O7-C8-O9 -66°; O7-C8-O9-C10 -62°  0.009
5          H17-N1-C2-C3 156°; C4-C5-C6-O7 -112°; C5-C6-O7-C8 177°; C6-O7-C8-O9 -68°; O7-C8-O9-C10 -63°  0.043